Conformers, calculated (isolated molecules, atoms numbered as in the SMILES, hydrogens last, ±0.4 kJ/mol)

c1ccc(Oc2ccc(-c3ccccc3)o2)cc1:

conformer,shape,ΔE (kJ/mol)
1,C3-C4-O5-C6 9°; C4-O5-C6-C7 -113°; C8-C9-C10-C11 176°,0.0
2,C3-C4-O5-C6 106°; C4-O5-C6-C7 -5°; C8-C9-C10-C11 180°,4.0
3,C3-C4-O5-C6 53°; C4-O5-C6-C7 18°; C8-C9-C10-C11 -178°,4.0

CC(=O)Nc1cnccc1C1CC1:

conformer,shape,ΔE (kJ/mol)
1,C1-C2-N4-C5 178°; C2-N4-C5-C6 8°; C9-C10-C11-C12 108°,0.0
2,C1-C2-N4-C5 176°; C2-N4-C5-C6 -124°; C9-C10-C11-C12 -113°,5.2
3,C1-C2-N4-C5 170°; C2-N4-C5-C6 -115°; C9-C10-C11-C12 40°,5.6
4,C1-C2-N4-C5 -4°; C2-N4-C5-C6 49°; C9-C10-C11-C12 28°,7.4
5,C1-C2-N4-C5 6°; C2-N4-C5-C6 -52°; C9-C10-C11-C12 107°,10.9